Calculated proton affinities of C[Si](C)(C)C(O)C[SiH3] (isolated molecules, 298.15 K, from a machine-learned potential, ±0.5 kcal/mol)

ion formed: atom; proton affinity (kcal/mol)
C[Si](C)(C)C([OH2+])C[SiH3]: O; 197.8